# Conformers, computed (gas phase, atoms numbered as in the SMILES, hydrogens last, ±0.004 eV)

## Cn1cc(N(CN)/C(=C/[C@H]2C[C@@H]3CCO[C@H]3S2)CCO)nc1Cl

conformer	shape	relative energy (eV)
1	C3-C4-N5-C6 -161°; C4-N5-C6-N7 -80°; N5-C6-N7-H30 -169°; C4-N5-C8-C9 -143°; C8-C9-C10-C11 132°; hydrogen bond O20-H···N7 1.94 Å	0.000
2	C3-C4-N5-C6 -166°; C4-N5-C6-N7 -78°; N5-C6-N7-H30 76°; C4-N5-C8-C9 -137°; C8-C9-C10-C11 126°; hydrogen bond O20-H···N7 1.89 Å	0.068
3	C3-C4-N5-C6 171°; C4-N5-C6-N7 73°; N5-C6-N7-H30 53°; C4-N5-C8-C9 -69°; C8-C9-C10-C11 143°	0.091
4	C3-C4-N5-C6 -126°; C4-N5-C6-N7 -77°; N5-C6-N7-H30 -62°; C4-N5-C8-C9 -105°; C8-C9-C10-C11 148°; hydrogen bond N7-H···N21 2.30 Å	0.126
5	C3-C4-N5-C6 -10°; C4-N5-C6-N7 68°; N5-C6-N7-H30 68°; C4-N5-C8-C9 -52°; C8-C9-C10-C11 -60°; hydrogen bond O20-H···N21 2.00 Å	0.175

## Cn1cc(N(CN)/C(=C/[C@H]2C[C@@H]3CCO[C@@H]3S2)CCO)nc1Cl

conformer	shape	relative energy (eV)
1	C3-C4-N5-C6 138°; C4-N5-C6-N7 77°; N5-C6-N7-H30 -56°; C4-N5-C8-C9 -16°; C8-C9-C10-C11 132°	0.000
2	C3-C4-N5-C6 -87°; C4-N5-C6-N7 146°; N5-C6-N7-H30 68°; C4-N5-C8-C9 -55°; C8-C9-C10-C11 140°; hydrogen bond O20-H···N21 1.94 Å	0.007
3	C3-C4-N5-C6 -101°; C4-N5-C6-N7 -76°; N5-C6-N7-H30 -60°; C4-N5-C8-C9 153°; C8-C9-C10-C11 134°	0.009
4	C3-C4-N5-C6 136°; C4-N5-C6-N7 -61°; N5-C6-N7-H30 -49°; C4-N5-C8-C9 129°; C8-C9-C10-C11 138°	0.111
5	C3-C4-N5-C6 -180°; C4-N5-C6-N7 -67°; N5-C6-N7-H30 -60°; C4-N5-C8-C9 -72°; C8-C9-C10-C11 -62°	0.206

## Cn1cc(N(CN)/C(=C\[C@H]2C[C@H]3CCO[C@H]3S2)CCO)nc1Cl

conformer	shape	relative energy (eV)
1	C3-C4-N5-C6 171°; C4-N5-C6-N7 -63°; N5-C6-N7-H30 -169°; C4-N5-C8-C9 -69°; C8-C9-C10-C11 -13°; hydrogen bond O20-H···N7 1.89 Å	0.000
2	C3-C4-N5-C6 -16°; C4-N5-C6-N7 -71°; N5-C6-N7-H30 -174°; C4-N5-C8-C9 -77°; C8-C9-C10-C11 123°; hydrogen bond O20-H···N21 2.09 Å	0.046
3	C3-C4-N5-C6 153°; C4-N5-C6-N7 150°; N5-C6-N7-H30 63°; C4-N5-C8-C9 -76°; C8-C9-C10-C11 129°	0.076
4	C3-C4-N5-C6 -9°; C4-N5-C6-N7 -155°; N5-C6-N7-H30 -67°; C4-N5-C8-C9 -57°; C8-C9-C10-C11 -38°; hydrogen bond O20-H···N21 1.99 Å	0.166
5	C3-C4-N5-C6 -6°; C4-N5-C6-N7 163°; N5-C6-N7-H30 -54°; C4-N5-C8-C9 -88°; C8-C9-C10-C11 117°	0.184

## Cn1cc(N(CN)/C(=C\[C@H]2C[C@H]3CCO[C@@H]3S2)CCO)nc1Cl

conformer	shape	relative energy (eV)
1	C3-C4-N5-C6 -156°; C4-N5-C6-N7 -76°; N5-C6-N7-H30 -59°; C4-N5-C8-C9 41°; C8-C9-C10-C11 139°	0.000
2	C3-C4-N5-C6 161°; C4-N5-C6-N7 -63°; N5-C6-N7-H30 77°; C4-N5-C8-C9 -81°; C8-C9-C10-C11 124°	0.202
3	C3-C4-N5-C6 -2°; C4-N5-C6-N7 -74°; N5-C6-N7-H30 -61°; C4-N5-C8-C9 -138°; C8-C9-C10-C11 130°; hydrogen bond N7-H···O20 2.21 Å	0.203

## Cn1cc(NO[C@H](CO)NS(=O)(=O)c2nnsn2)nc1Br

conformer	shape	relative energy (eV)
1	C3-C4-N5-O6 -135°; C4-N5-O6-C7 -117°; N5-O6-C7-C8 -176°; O6-C7-C8-O9 62°; C7-C8-O9-H30 -62°; hydrogen bond N10-H···N19 1.99 Å	0.000
2	C3-C4-N5-O6 -136°; C4-N5-O6-C7 -117°; N5-O6-C7-C8 -174°; O6-C7-C8-O9 67°; C7-C8-O9-H30 175°; hydrogen bond N10-H···N19 1.97 Å	0.079
3	C3-C4-N5-O6 24°; C4-N5-O6-C7 -126°; N5-O6-C7-C8 64°; O6-C7-C8-O9 170°; C7-C8-O9-H30 56°	0.089
4	C3-C4-N5-O6 14°; C4-N5-O6-C7 -124°; N5-O6-C7-C8 -172°; O6-C7-C8-O9 66°; C7-C8-O9-H30 79°	0.149
5	C3-C4-N5-O6 134°; C4-N5-O6-C7 125°; N5-O6-C7-C8 -134°; O6-C7-C8-O9 72°; C7-C8-O9-H30 -45°; hydrogen bond O9-H···N19 2.04 Å	0.169